**Bond dissociation enthalpies of CCCC=NO, computed (isolated molecules, 298.15 K, ±0.4 kcal/mol)**

bond: radicals formed | bond dissociation enthalpy (kcal/mol)
- N-O: CCCC=[N] + hydroxyl radical, [OH] | 61.5
- C-C: ethyl radical, [CH2]C + [CH2]C=NO | 74.4
- O-H: CCCC=N[O] + hydrogen atom, [H] | 84.2
- C-H: CC[CH]C=NO + hydrogen atom, [H] | 85.2
- C-C: methyl radical, [CH3] + [CH2]CC=NO | 89.9
- C-C: [CH2]CC + [CH]=NO | 96.9
- C-H: C[CH]CC=NO + hydrogen atom, [H] | 99.4
- C-H: [CH2]CCC=NO + hydrogen atom, [H] | 101.4
- C-H: CCC[C]=NO + hydrogen atom, [H] | 103.8